(AlAs)7 clusters (from a machine-learned potential, ±0.05 eV), computed

| isomer | shape | neighbours per atom | relative energy (eV) |
| --- | --- | --- | --- |
| A | compact | 3.0 | 0.0 |
| B | compact | 2.9 | 0.0 |
| C | compact | 2.9 | 0.2 |
| D | round | 3.0 | 0.3 |
| E | compact | 2.9 | 0.4 |
| F | round | 3.1 | 0.4 |
| G | compact | 3.3 | 0.5 |
| H | round | 3.1 | 0.6 |

Isomer A (Å):
14
Al7As7
As      1.554      3.608     -0.233
Al     -0.540      1.326     -3.240
Al      2.184      1.695     -1.601
As     -1.109     -0.978     -3.080
As     -1.824      3.150     -2.263
As      1.640      2.165     -3.928
Al      0.885     -1.602     -1.814
As      2.756     -0.451     -0.746
Al      0.820     -0.612      0.735
As     -0.101     -2.761      0.078
As     -1.215      0.672      1.154
Al      0.531      3.735     -2.437
Al     -1.506     -0.927     -0.670
Al     -0.608      2.487     -0.259

Neighbours:
Al: 7 with 3 As
As: 7 with 3 Al

Isomer B (Å):
atom,x,y,z
As,1.264,3.008,1.343
Al,-1.492,1.686,-2.135
Al,2.316,1.819,-0.477
As,0.686,1.650,-3.251
As,-1.971,3.504,-0.683
As,2.201,3.368,-2.397
Al,1.412,-0.464,-2.372
As,2.989,-0.477,-0.538
Al,0.759,-1.273,0.098
As,-0.002,-2.384,-1.971
As,-1.280,-0.456,1.092
Al,0.427,3.859,-0.776
Al,-1.590,-0.688,-1.333
Al,-0.762,1.869,0.776

Neighbours:
Al: 5 with 3 As, 2 with 2 As
As: 5 with 3 Al, 2 with 2 Al and 1 As

Isomer C (Å):
As -1.487 -1.424 0.418
As 1.174 0.464 3.517
Al 0.480 -0.850 -0.928
Al 0.753 2.661 -1.246
Al 0.114 2.355 2.497
As -1.993 2.720 1.357
As 1.463 4.379 2.117
Al -0.281 4.220 0.406
As -0.377 0.910 -2.363
Al 2.399 0.722 1.433
Al 0.418 -1.093 1.824
As 2.544 2.898 0.442
As 2.401 -1.451 0.386
Al -1.507 0.927 -0.136

Neighbours:
Al: 5 with 3 As, 2 with 2 As
As: 5 with 3 Al, 2 with 2 Al and 1 As

(PbO)4 clusters (machine-learned potential, ±0.05 eV)

| isomer | shape | neighbours per atom | relative energy (eV) |
| --- | --- | --- | --- |
| A | round | 3.0 | 0.0 |
| B | compact | 2.5 | 1.7 |
| C | long | 2.5 | 1.8 |
| D | compact | 2.5 | 2.6 |
| E | compact | 2.5 | 2.8 |
| F | compact | 2.5 | 2.9 |
| G | compact | 2.2 | 3.3 |

Isomer A (Å):
8
Pb4O4
Pb     -0.131      0.336      1.748
Pb     -0.231      0.325     -1.611
Pb     -2.598     -1.288      0.146
O      -0.925     -1.724      1.534
O      -1.584      0.683      0.109
O      -1.011     -1.732     -1.337
Pb      0.540     -2.489      0.055
O       1.098     -0.343      0.032

Neighbours:
O: 4 with 3 Pb
Pb: 4 with 3 O

Isomer B (Å):
O (-0.51, -0.95, 1.79); O (-0.79, 1.33, -0.33); Pb (-2.01, -0.03, 0.69); O (1.39, 2.82, -1.28); Pb (1.10, 0.77, -1.51); Pb (1.54, -0.72, 2.04); O (1.81, 0.84, 0.67); Pb (0.64, 2.82, 0.67)

Neighbours:
O: 2 with 2 Pb, 2 with 3 Pb
Pb: 2 with 2 O, 2 with 3 O

Isomer C (Å):
O -1.801 2.217 1.484
Pb 2.487 0.439 -1.297
O 0.473 0.978 -0.756
O -0.339 -0.127 1.733
Pb -2.350 0.417 2.277
Pb 0.316 1.988 1.227
Pb -0.175 -1.139 -0.247
O 1.944 -1.359 -0.495

Neighbours:
O: 2 with 2 Pb, 2 with 3 Pb
Pb: 2 with 2 O, 2 with 3 O

CaC2 clusters (±0.05 eV)

| isomer | shape | neighbours per atom | relative energy (eV) |
| --- | --- | --- | --- |
| A | flat | 2.0 | 0.0 |
| B | straight | 1.3 | 6.4 |

Isomer A (Å):
C -0.574 -1.231 1.917
Ca 1.415 -0.942 1.020
C -0.748 -1.148 0.663

Neighbours:
C: 2 with 1 C and 1 Ca
Ca: 1 with 2 C

Isomer B (Å):
Ca 0.325 0.435 0.272
C -1.005 1.488 -1.272
C 1.654 -0.616 1.819

Neighbours:
C: 2 with 1 Ca
Ca: 1 with 2 C